# Vibrations (computed, gas phase, harmonic)

## CC(=O)NCOC(=O)/C=C/C(C)(C)C, C10H17NO3

Frequencies (harmonic, cm-1): 22, 30, 44, 62, 73, 110, 115, 118, 188, 213, 232, 262, 273, 292, 301, 343, 348, 359, 416, 443, 470, 512, 528, 585, 614, 659, 738, 756, 789, 875, 886, 929, 949, 952, 964, 965, 1001, 1016, 1019, 1053, 1060, 1063, 1120, 1176, 1194, 1238, 1244, 1282, 1316, 1332, 1338, 1348, 1398, 1403, 1404, 1429, 1441, 1477, 1486, 1487, 1492, 1494, 1496, 1510, 1511, 1527, 1545, 1704, 1761, 1770, 3028, 3029, 3034, 3055, 3106, 3108, 3110, 3112, 3112, 3114, 3115, 3130, 3140, 3170, 3196, 3214, 3645
Zero-point energy: 7.189 eV
Entropy at 298.15 K (vibrations below 60 cm^-1 counted as 60): 540.2 J/(mol K)
Rotational constants (GHz): 1.539, 0.239, 0.235

## CC(=O)NCOC(=O)/C=C/C(F)(F)F, C7H8F3NO3

Frequencies (harmonic, cm-1): 23, 29, 36, 58, 71, 108, 110, 119, 183, 207, 270, 288, 344, 400, 410, 470, 508, 549, 567, 588, 633, 635, 672, 741, 770, 862, 882, 898, 939, 1001, 1004, 1006, 1060, 1123, 1164, 1180, 1190, 1226, 1278, 1304, 1338, 1341, 1353, 1405, 1444, 1477, 1485, 1497, 1545, 1734, 1773, 1775, 3056, 3115, 3131, 3171, 3199, 3207, 3225, 3652
Zero-point energy: 4.267 eV
Entropy at 298.15 K (vibrations below 60 cm^-1 counted as 60): 513.3 J/(mol K)
Rotational constants (GHz): 1.667, 0.222, 0.220

## CC(=O)NCOC(=O)/C=C\C(F)(F)F, C7H8F3NO3

Frequencies (harmonic, cm-1): 7, 33, 44, 54, 66, 104, 112, 136, 205, 252, 262, 298, 348, 420, 433, 490, 523, 540, 560, 602, 612, 641, 690, 726, 776, 833, 838, 876, 945, 988, 1002, 1008, 1061, 1122, 1162, 1177, 1199, 1218, 1250, 1289, 1312, 1341, 1404, 1432, 1456, 1477, 1485, 1496, 1545, 1720, 1774, 1787, 3056, 3116, 3132, 3170, 3199, 3201, 3217, 3646
Zero-point energy: 4.269 eV
Entropy at 298.15 K (vibrations below 60 cm^-1 counted as 60): 508.2 J/(mol K)
Rotational constants (GHz): 1.605, 0.282, 0.267